Distorted molecules, computed positions (Å) and forces (eV/Å, ±0.009). Atoms in the order of the SMILES, hydrogens last

**CC(=O)Nc1cccs1**

Energy above the relaxed shape: 0.416 eV

{"atoms": ["C", "C", "O", "N", "C", "C", "C", "C", "S", "H", "H", "H", "H", "H", "H", "H"],
 "positions": [[2.763, 0.827, -1.17], [1.612, 0.806, -0.198], [1.561, 1.507, 0.794], [0.599, -0.051, -0.527], [-0.58, -0.214, 0.2], [-1.603, -1.055, -0.146], [-2.575, -0.96, 0.806], [-2.418, -0.155, 1.821], [-0.899, 0.63, 1.667], [2.515, 1.475, -2.01], [3.632, 1.233, -0.664], [2.99, -0.166, -1.554], [0.698, -0.616, -1.351], [-1.592, -1.669, -1.035], [-3.566, -1.606, 0.709], [-3.048, 0.071, 2.666]],
 "forces": [[-0.009, -0.018, 0.0], [0.027, 0.041, 0.031], [0.007, -0.03, -0.052], [0.013, 0.046, 0.061], [0.515, 0.205, -0.137], [1.96, 0.426, -1.021], [-5.997, -4.307, -1.155], [1.061, 1.998, 1.965], [0.475, 0.361, 0.12], [-0.004, 0.004, -0.002], [0.014, -0.002, 0.003], [0.0, 0.014, -0.003], [-0.006, -0.008, -0.015], [-0.16, -0.01, 0.133], [2.151, 1.403, 0.21], [-0.049, -0.122, -0.138]]}

**C=C[C@H](COC)C[C@@H](C#CC)C=C**

Energy above the relaxed shape: 2.378 eV

{"atoms": ["C", "C", "C", "C", "O", "C", "C", "C", "C", "C", "C", "C", "C", "H", "H", "H", "H", "H", "H", "H", "H", "H", "H", "H", "H", "H", "H", "H", "H", "H", "H"],
 "positions": [[1.373, -1.261, 2.544], [0.948, -0.205, 1.952], [1.168, 0.179, 0.559], [2.031, 1.492, 0.423], [1.293, 2.463, 1.02], [1.994, 3.63, 0.903], [-0.052, 0.298, -0.339], [-0.966, -1.005, -0.475], [-2.144, -0.761, -1.047], [-3.214, -0.523, -1.644], [-4.511, -0.327, -2.429], [-0.119, -2.071, -1.111], [0.292, -3.197, -0.611], [1.943, -2.064, 2.017], [1.128, -1.47, 3.608], [0.288, 0.472, 2.514], [1.791, -0.666, 0.049], [2.289, 1.601, -0.732], [2.966, 1.281, 0.978], [1.312, 4.465, 1.434], [2.189, 4.001, -0.069], [2.995, 3.609, 1.48], [0.105, 0.551, -1.292], [-0.729, 1.083, 0.153], [-1.072, -1.455, 0.629], [-5.252, -1.034, -1.983], [-4.338, -0.283, -3.476], [-4.822, 0.672, -2.099], [0.166, -1.822, -2.192], [0.01, -3.547, 0.473], [0.819, -3.982, -1.209]],
 "forces": [[1.303, -3.739, 1.784], [-2.213, 2.882, -0.358], [2.462, -1.321, -3.227], [0.174, -3.839, -1.501], [-0.189, 0.642, -0.604], [-0.3, 3.794, 3.991], [-3.488, -0.399, 5.002], [6.05, -1.687, 5.809], [-7.684, 1.534, -4.21], [1.886, -0.828, 0.421], [1.051, 0.465, 3.472], [-0.309, 1.888, -3.288], [0.176, -3.433, 2.449], [-0.372, 0.883, 0.454], [0.23, 0.216, -0.917], [0.404, -0.12, -0.133], [-0.614, 1.284, 0.98], [-0.596, 0.388, 2.193], [-0.08, 0.441, -0.303], [1.663, -1.693, -1.103], [0.068, -0.128, -1.371], [-1.365, -0.109, -0.785], [1.258, 1.4, -3.563], [0.775, -0.879, -0.942], [-0.195, 1.154, -1.894], [0.5, 0.368, -1.142], [-0.126, -0.563, -0.764], [-0.3, -0.121, -0.339], [-0.366, -0.435, 1.435], [0.52, 0.885, -2.126], [-0.323, 1.07, 0.578]]}

**C[S@](=O)[C@@H]1C(=O)N[C@H]1OC(F)(F)F**

Energy above the relaxed shape: 0.273 eV

{"atoms": ["C", "S", "O", "C", "C", "O", "N", "C", "O", "C", "F", "F", "F", "H", "H", "H", "H", "H", "H"],
 "positions": [[-1.398, -0.643, -2.784], [-1.553, 0.395, -1.345], [-1.346, 1.848, -1.687], [-0.057, -0.208, -0.533], [-0.119, -1.614, 0.013], [-0.33, -2.685, -0.439], [0.042, -1.135, 1.27], [0.14, 0.266, 0.867], [1.45, 0.815, 1.117], [1.666, 1.368, 2.298], [1.38, 0.502, 3.29], [2.922, 1.72, 2.397], [0.885, 2.438, 2.494], [-1.269, -1.663, -2.523], [-2.247, -0.425, -3.394], [-0.483, -0.273, -3.31], [0.82, 0.041, -1.185], [0.032, -1.574, 2.194], [-0.591, 0.947, 1.273]],
 "forces": [[1.701, 1.754, -0.727], [-0.6, 1.093, 0.71], [0.124, -1.585, 0.003], [1.414, 1.235, -2.558], [-0.262, 0.59, 0.286], [-0.149, -1.449, -0.618], [0.041, 0.34, 1.639], [0.624, -0.253, 1.723], [-0.163, -0.506, -1.596], [-0.756, 0.019, 0.635], [0.067, 0.116, 0.163], [0.136, 0.092, -0.029], [0.199, -0.007, 0.129], [-0.152, -0.929, 0.38], [-0.571, -0.144, -0.339], [-0.664, -0.363, 0.239], [-0.712, -0.315, 0.431], [0.041, 0.253, -0.639], [-0.32, 0.06, 0.168]]}

**CC(=O)NC[C@H](Cl)B(O)O**

Energy above the relaxed shape: 0.332 eV

{"atoms": ["C", "C", "O", "N", "C", "C", "Cl", "B", "O", "O", "H", "H", "H", "H", "H", "H", "H", "H", "H"],
 "positions": [[-1.967, -0.634, -2.103], [-0.797, 0.021, -1.416], [0.326, 0.056, -1.922], [-0.996, 0.579, -0.207], [0.013, 1.375, 0.495], [0.606, 0.547, 1.593], [1.722, 1.704, 2.452], [1.505, -0.726, 1.225], [1.898, -0.982, -0.007], [1.845, -1.515, 2.264], [-1.968, -0.236, -3.148], [-1.744, -1.724, -2.121], [-2.839, -0.426, -1.627], [-1.91, 0.559, 0.107], [-0.464, 2.278, 0.902], [0.747, 1.648, -0.222], [-0.092, 0.303, 2.376], [1.54, -0.466, -0.781], [2.456, -2.231, 1.993]],
 "forces": [[3.137, -0.629, -1.895], [1.036, 0.338, -0.092], [-0.177, -0.263, -0.358], [0.942, 0.129, -0.73], [-1.495, -0.529, 0.232], [0.98, 0.304, 0.753], [0.209, -0.039, 0.078], [-0.739, 0.941, 0.334], [0.426, -0.134, -1.916], [0.788, -1.04, 0.16], [-0.122, -0.51, 0.868], [-0.366, 0.754, -0.11], [-2.669, 0.401, 1.255], [-1.739, 0.13, 0.948], [0.175, -0.311, -0.186], [0.66, 0.32, -0.555], [-0.544, -0.112, 0.039], [0.129, -0.439, 0.948], [-0.632, 0.69, 0.228]]}

**ClC[C@H]1CN1c1ccc(Cl)cc1**

Energy above the relaxed shape: 0.690 eV

{"atoms": ["Cl", "C", "C", "C", "N", "C", "C", "C", "C", "Cl", "C", "C", "H", "H", "H", "H", "H", "H", "H", "H", "H"],
 "positions": [[0.051, 2.492, -2.213], [-1.216, 1.64, -1.28], [-1.112, 1.941, 0.182], [-1.827, 1.042, 1.126], [-0.374, 1.063, 1.093], [0.315, -0.068, 0.605], [-0.089, -1.359, 0.936], [0.615, -2.581, 0.55], [1.798, -2.264, -0.236], [2.719, -3.631, -0.769], [2.217, -0.983, -0.57], [1.482, 0.112, -0.141], [-1.106, 0.578, -1.48], [-2.167, 1.99, -1.674], [-1.023, 2.991, 0.426], [-2.32, 0.179, 0.691], [-2.285, 1.443, 2.018], [-0.977, -1.509, 1.534], [0.343, -3.462, 0.779], [3.114, -0.845, -1.156], [1.804, 1.113, -0.388]],
 "forces": [[0.009, -0.003, -0.002], [-0.038, 0.045, -0.011], [-0.018, -0.046, -0.006], [0.01, 0.013, -0.033], [-0.028, -0.024, 0.062], [0.212, -0.369, -0.117], [0.308, -2.494, -0.072], [3.268, 10.569, -2.726], [-1.685, -1.548, 1.177], [0.274, -0.069, -0.174], [-0.327, -0.119, 0.223], [-0.006, 0.042, -0.004], [0.005, -0.022, 0.0], [0.018, -0.009, 0.007], [0.007, -0.001, 0.001], [0.004, 0.005, 0.003], [-0.006, 0.003, 0.019], [-0.115, 0.203, 0.063], [-1.88, -6.094, 1.577], [-0.009, -0.073, 0.008], [0.0, -0.01, 0.004]]}

**C[Si](C)(C)[C@H]1C[C@@H]1C=O**

Energy above the relaxed shape: 0.799 eV

{"atoms": ["C", "Si", "C", "C", "C", "C", "C", "C", "O", "H", "H", "H", "H", "H", "H", "H", "H", "H", "H", "H", "H", "H", "H"],
 "positions": [[0.742, 2.192, -0.253], [0.413, 0.496, -0.751], [-0.218, 0.665, -2.499], [1.932, -0.593, -0.724], [-0.914, -0.292, 0.295], [-0.988, -1.769, 0.528], [-0.545, -0.873, 1.657], [-1.512, -0.646, 2.742], [-1.223, -0.435, 3.896], [-0.068, 2.825, -0.062], [1.598, 2.667, -0.618], [1.145, 2.098, 0.99], [0.529, 1.136, -3.14], [-0.461, -0.308, -2.928], [-1.119, 1.279, -2.532], [2.73, -0.131, -1.307], [1.733, -1.572, -1.161], [2.311, -0.745, 0.287], [-1.882, 0.205, 0.29], [-1.965, -2.223, 0.616], [-0.228, -2.404, 0.096], [0.493, -0.886, 1.956], [-2.572, -0.673, 2.419]],
 "forces": [[1.744, -0.894, 5.65], [-0.415, -0.887, -0.968], [-0.086, -0.448, -0.145], [0.034, 0.13, 0.103], [0.036, 0.127, 0.062], [0.06, 0.041, 0.005], [-0.058, -0.026, 0.011], [0.021, -0.005, 0.006], [0.0, 0.002, 0.0], [-1.285, 1.057, -0.382], [1.007, 0.873, -1.153], [-1.024, -0.026, -3.109], [0.016, 0.007, 0.027], [-0.041, 0.021, -0.109], [0.0, 0.014, 0.028], [0.005, 0.0, -0.003], [-0.039, 0.018, -0.005], [0.016, -0.008, 0.0], [0.009, -0.007, -0.003], [-0.001, 0.013, -0.012], [-0.007, -0.001, -0.002], [0.015, 0.002, 0.003], [-0.009, -0.001, -0.004]]}

**O=C(C[C@H](O)CCl)OO**

Energy above the relaxed shape: 0.286 eV

{"atoms": ["O", "C", "C", "C", "O", "C", "Cl", "O", "O", "H", "H", "H", "H", "H", "H", "H"],
 "positions": [[-1.194, 0.588, 1.662], [-1.381, 0.283, 0.498], [-0.367, 0.015, -0.561], [0.997, -0.197, 0.015], [1.461, 0.931, 0.804], [2.095, -0.445, -0.969], [1.761, -1.95, -1.878], [-2.623, 0.019, 0.017], [-3.623, 0.242, 1.037], [-0.663, -0.786, -1.201], [-0.33, 0.932, -1.13], [0.956, -1.1, 0.732], [0.809, 1.1, 1.484], [2.119, 0.399, -1.704], [3.032, -0.567, -0.522], [-3.071, 0.513, 1.742]],
 "forces": [[-0.087, 0.134, -0.806], [-0.73, -1.008, 0.738], [0.301, 1.197, 0.192], [0.777, -1.024, 3.197], [-0.06, -0.503, -1.1], [-1.415, 0.864, -1.978], [0.033, 0.064, -0.043], [0.295, 0.32, 0.308], [-1.033, -0.616, -1.879], [-0.318, -0.525, -0.362], [-0.011, 0.31, -0.559], [-0.007, 1.061, -1.054], [-0.272, -0.093, 0.158], [0.138, -0.77, 0.551], [1.172, -0.046, 0.808], [1.218, 0.634, 1.826]]}

**C=C/C=C/C=N\C=C**

Energy above the relaxed shape: 1.325 eV

{"atoms": ["C", "C", "C", "C", "C", "N", "C", "C", "H", "H", "H", "H", "H", "H", "H", "H", "H"],
 "positions": [[-3.052, -1.949, -1.227], [-2.401, -1.17, -0.544], [-0.933, -0.918, -0.866], [-0.108, -0.175, -0.077], [1.327, -0.027, -0.459], [2.199, 0.678, 0.067], [1.89, 1.587, 1.197], [2.819, 2.272, 1.76], [-2.702, -2.549, -2.045], [-4.257, -2.085, -1.108], [-2.802, -0.521, 0.208], [-0.519, -1.594, -1.669], [-0.535, 0.448, 0.74], [1.585, -0.623, -1.275], [0.883, 1.623, 1.537], [3.85, 2.218, 1.309], [2.667, 2.936, 2.555]],
 "forces": [[-8.545, -5.698, -4.29], [6.543, 5.865, 3.3], [-0.362, -1.183, 1.034], [-0.435, 0.477, -0.768], [-3.404, -0.589, 0.884], [2.104, 2.999, 2.373], [-1.593, -3.058, -2.664], [3.901, 0.783, -0.772], [0.498, -0.055, -0.128], [3.081, 0.354, -0.008], [-0.296, 0.046, 0.414], [-0.323, 1.035, 0.748], [0.339, -0.726, -0.66], [0.656, -0.991, -1.366], [-0.683, 0.033, 0.237], [-1.146, 0.023, 0.722], [-0.334, 0.683, 0.946]]}